# Vibrations (computed, gas phase, harmonic)

## N[C@H](NC(=O)N1[C@H]2CNC[C@H]2[C@@H](Cl)[C@H]1Cl)Sc1nnns1, C9H13Cl2N7OS2

Harmonic vibrations (cm^-1): 16, 24, 46, 63, 78, 85, 103, 118, 132, 143, 168, 191, 212, 236, 239, 257, 272, 301, 336, 347, 375, 407, 424, 453, 480, 517, 556, 560, 591, 614, 625, 651, 673, 693, 705, 722, 772, 773, 805, 845, 859, 871, 888, 891, 926, 954, 971, 978, 988, 1005, 1025, 1030, 1107, 1111, 1118, 1127, 1152, 1162, 1188, 1218, 1222, 1266, 1267, 1271, 1300, 1305, 1318, 1322, 1328, 1339, 1346, 1357, 1361, 1373, 1387, 1402, 1416, 1487, 1488, 1507, 1537, 1657, 1735, 3035, 3057, 3068, 3082, 3106, 3122, 3129, 3134, 3165, 3513, 3526, 3570, 3611
Zero-point energy: 6.837 eV
Entropy at 298.15 K (vibrations below 60 cm^-1 counted as 60): 610.4 J/(mol K)
Rotational constants (GHz): 0.399, 0.142, 0.123

## N[C@H](NC(=O)N1[C@H]2CNC[C@@H]2[C@H](Cl)[C@H]1Cl)Sc1nnns1, C9H13Cl2N7OS2

Harmonic vibrations (cm^-1): 16, 25, 37, 58, 73, 93, 99, 109, 137, 139, 166, 179, 186, 224, 234, 248, 290, 304, 331, 340, 382, 392, 400, 434, 446, 477, 526, 558, 570, 599, 614, 632, 642, 657, 711, 722, 729, 751, 776, 808, 818, 844, 887, 923, 927, 957, 987, 1002, 1027, 1036, 1040, 1073, 1099, 1114, 1122, 1140, 1162, 1201, 1213, 1221, 1224, 1236, 1248, 1265, 1280, 1292, 1302, 1308, 1315, 1340, 1351, 1355, 1365, 1388, 1417, 1418, 1429, 1462, 1517, 1534, 1550, 1673, 1765, 3007, 3030, 3044, 3045, 3103, 3104, 3142, 3161, 3164, 3519, 3563, 3600, 3619
Zero-point energy: 6.821 eV
Entropy at 298.15 K (vibrations below 60 cm^-1 counted as 60): 614.8 J/(mol K)
Rotational constants (GHz): 0.317, 0.202, 0.167

## CC(C)(C)c1cc(NS(=O)(=O)c2cccnn2)ccn1, C13H16N4O2S

Harmonic vibrations (cm^-1): 15, 21, 38, 44, 100, 116, 131, 155, 195, 226, 235, 258, 278, 288, 308, 318, 325, 333, 344, 369, 372, 381, 402, 472, 486, 506, 544, 556, 565, 613, 633, 675, 692, 749, 761, 765, 776, 822, 840, 856, 885, 900, 951, 958, 966, 972, 974, 992, 1009, 1019, 1028, 1051, 1053, 1064, 1096, 1118, 1151, 1163, 1175, 1210, 1232, 1239, 1247, 1256, 1273, 1328, 1332, 1365, 1393, 1399, 1412, 1426, 1435, 1458, 1482, 1483, 1496, 1497, 1505, 1512, 1514, 1533, 1596, 1610, 1631, 1640, 3026, 3028, 3032, 3100, 3102, 3105, 3110, 3130, 3133, 3172, 3200, 3211, 3214, 3227, 3234, 3547
Zero-point energy: 7.759 eV
Entropy at 298.15 K (vibrations below 60 cm^-1 counted as 60): 572.7 J/(mol K)
Rotational constants (GHz): 0.499, 0.232, 0.194